**Computed vibrations (isolated molecules, harmonic)**

**Cc1ccc(C[C@H](O)[C@H](O)C2CCC2)cc1, C14H20O2**

Harmonic vibrations (cm^-1): 17, 30, 35, 54, 66, 96, 133, 135, 174, 203, 270, 292, 304, 331, 366, 384, 416, 437, 440, 458, 474, 495, 561, 651, 659, 686, 728, 768, 781, 815, 850, 856, 869, 875, 895, 931, 938, 963, 966, 974, 986, 1007, 1040, 1042, 1057, 1066, 1069, 1099, 1131, 1134, 1165, 1190, 1202, 1204, 1226, 1230, 1246, 1258, 1262, 1269, 1280, 1289, 1302, 1312, 1327, 1347, 1351, 1365, 1396, 1418, 1431, 1443, 1463, 1483, 1488, 1490, 1497, 1502, 1516, 1554, 1621, 1665, 2975, 3014, 3039, 3050, 3060, 3070, 3073, 3087, 3106, 3108, 3110, 3124, 3128, 3138, 3162, 3167, 3179, 3184, 3797, 3800
Zero-point energy: 197.5 kcal/mol
Entropy at 298.15 K (vibrations below 60 cm^-1 counted as 60): 538.8 J/(mol K)
Rotational constants (GHz): 1.426, 0.221, 0.204

**Cc1ccc(C[C@H](O)[C@@H](O)C2CCC2)cc1, C14H20O2**

Harmonic vibrations (cm^-1): 11, 28, 37, 53, 67, 96, 115, 150, 168, 220, 280, 293, 321, 333, 347, 381, 396, 416, 434, 458, 489, 509, 578, 598, 651, 689, 728, 764, 781, 796, 825, 850, 857, 882, 908, 940, 954, 964, 970, 986, 999, 1016, 1021, 1041, 1056, 1066, 1080, 1118, 1131, 1142, 1169, 1197, 1203, 1212, 1231, 1239, 1246, 1248, 1262, 1265, 1276, 1282, 1302, 1305, 1326, 1348, 1354, 1383, 1389, 1418, 1430, 1444, 1455, 1482, 1484, 1492, 1496, 1503, 1520, 1555, 1621, 1665, 2976, 3008, 3040, 3043, 3059, 3062, 3065, 3075, 3100, 3106, 3114, 3126, 3128, 3142, 3162, 3167, 3180, 3184, 3806, 3813
Zero-point energy: 197.5 kcal/mol
Entropy at 298.15 K (vibrations below 60 cm^-1 counted as 60): 539.3 J/(mol K)
Rotational constants (GHz): 1.364, 0.218, 0.202

**Cc1ccc(C[C@H](O)[C@@H](O)F)cc1, C10H13FO2**

Harmonic vibrations (cm^-1): 7, 35, 45, 60, 113, 151, 225, 271, 304, 306, 330, 384, 415, 419, 466, 505, 535, 558, 602, 652, 724, 739, 768, 823, 843, 857, 858, 964, 971, 986, 1004, 1020, 1041, 1060, 1066, 1096, 1129, 1157, 1191, 1204, 1231, 1246, 1274, 1314, 1328, 1346, 1352, 1360, 1403, 1418, 1425, 1445, 1477, 1495, 1497, 1502, 1557, 1623, 1666, 3039, 3043, 3060, 3106, 3111, 3128, 3137, 3163, 3168, 3180, 3184, 3753, 3817
Zero-point energy: 135.4 kcal/mol
Entropy at 298.15 K (vibrations below 60 cm^-1 counted as 60): 474.1 J/(mol K)
Rotational constants (GHz): 1.693, 0.389, 0.369

**Cc1ccc(C[C@H](O)[C@H](O)[Si](C)(C)C)cc1, C13H22O2Si**

Harmonic vibrations (cm^-1): 6, 26, 32, 46, 64, 82, 103, 130, 145, 155, 159, 169, 177, 196, 212, 220, 254, 298, 314, 332, 369, 382, 386, 417, 430, 464, 487, 558, 616, 640, 652, 680, 702, 706, 720, 730, 763, 781, 786, 822, 856, 858, 862, 866, 875, 886, 946, 965, 986, 1006, 1041, 1054, 1066, 1071, 1095, 1130, 1189, 1202, 1213, 1231, 1246, 1253, 1287, 1288, 1294, 1304, 1326, 1336, 1349, 1382, 1396, 1418, 1430, 1444, 1456, 1461, 1462, 1469, 1471, 1478, 1488, 1496, 1502, 1555, 1621, 1666, 2959, 2999, 3025, 3029, 3033, 3040, 3052, 3106, 3106, 3108, 3109, 3111, 3114, 3118, 3127, 3128, 3161, 3168, 3179, 3185, 3787, 3795
Zero-point energy: 202.9 kcal/mol
Entropy at 298.15 K (vibrations below 60 cm^-1 counted as 60): 608.2 J/(mol K)
Rotational constants (GHz): 1.129, 0.202, 0.191

**N#C[C@H](O)[C@@H](O)CBr, C4H6BrNO2**

Harmonic vibrations (cm^-1): 56, 88, 134, 173, 232, 262, 323, 344, 368, 487, 512, 573, 701, 720, 817, 944, 963, 1058, 1071, 1114, 1166, 1245, 1277, 1292, 1314, 1386, 1424, 1441, 1483, 2285, 3061, 3112, 3120, 3192, 3776, 3812
Zero-point energy: 64.8 kcal/mol
Entropy at 298.15 K (vibrations below 60 cm^-1 counted as 60): 398.7 J/(mol K)
Rotational constants (GHz): 2.640, 0.673, 0.633

**N#C[C@H](O)[C@H](O)CC(F)F, C5H7F2NO2**

Harmonic vibrations (cm^-1): 43, 76, 113, 129, 165, 236, 259, 318, 354, 379, 409, 457, 480, 517, 598, 663, 775, 837, 873, 944, 1004, 1045, 1101, 1125, 1152, 1167, 1233, 1265, 1283, 1344, 1362, 1402, 1408, 1428, 1440, 1452, 1466, 2289, 3048, 3059, 3092, 3118, 3121, 3782, 3850
Zero-point energy: 79.6 kcal/mol
Entropy at 298.15 K (vibrations below 60 cm^-1 counted as 60): 419.3 J/(mol K)
Rotational constants (GHz): 2.305, 0.744, 0.700